**Calculated bonds broken and formed (isolated molecules, 298.15 K, bond dissociation enthalpies in kcal/mol, from a machine-learned potential, ±0.5 kcal/mol)**

O=C(CO)C(O)Cl + hydrogen fluoride, F -> O=C(F)CO + OCCl; broken C-C in O=C(CO)C(O)Cl 81.5, F-H in hydrogen fluoride, F 136.3; formed C-F in O=C(F)CO 121.5, C-H in OCCl 95.5; ΔH 217.8 - 217.0 = 0.8 kcal/mol

O=[N+]([O-])c1ccc(CC=S)cc1 + hydrogen chloride, Cl -> O=[N+]([O-])c1ccc(CC=S)c(Cl)c1 + hydrogen, [H][H]; broken C-H in O=[N+]([O-])c1ccc(CC=S)cc1 113.4, Cl-H in hydrogen chloride, Cl 103.0; formed C-Cl in O=[N+]([O-])c1ccc(CC=S)c(Cl)c1 96.6, H-H in hydrogen, [H][H] 104.1; ΔH 216.4 - 200.7 = 15.7 kcal/mol